**Geometry, calculated (isolated molecules, Å, at the energy minimum)**

CC(=O)OCO/C=C/C1CC1, C8H12O3:

Rotational constants (GHz): 2.035, 0.523, 0.464

23
CC(=O)OCO/C=C/C1CC1 C8H12O3
H 0.797 0.894 2.357
C 1.830 -1.630 -0.438
O 1.726 -0.687 0.574
H 0.970 3.715 0.855
C -0.280 -2.446 -1.163
C -0.095 3.584 0.970
H -0.611 4.394 1.463
H -1.455 2.110 1.854
H -2.122 -3.404 -1.595
H 1.800 -1.171 -1.425
C -1.303 -3.505 -0.893
H 2.752 -2.171 -0.265
H -0.235 2.502 -0.960
O -0.378 -1.571 -1.982
C 0.776 0.287 0.371
O 0.790 -2.604 -0.346
H -0.847 -4.489 -0.976
C 0.383 1.071 1.371
H -1.826 3.137 -0.355
H -1.666 -3.396 0.127
H 0.398 0.366 -0.641
C -0.818 2.836 -0.116
C -0.585 2.178 1.212

FC[P@H]Cc1ccc(C(F)(F)F)cc1, C9H9F4P:

Rotational constants (GHz): 1.410, 0.261, 0.244

23
FC[P@H]Cc1ccc(C(F)(F)F)cc1 C9H9F4P
C 0.772 -0.195 -0.454
C 1.461 -1.192 2.570
H 0.478 -0.727 2.487
P 2.668 -0.243 1.555
C -0.387 -0.953 -0.289
H 1.547 1.730 -1.003
H 1.775 -1.174 3.613
C 0.655 1.128 -0.882
C 2.115 -0.783 -0.134
F -4.055 0.948 -0.606
H 2.866 -0.427 -0.840
C -1.636 -0.408 -0.560
C -3.074 1.481 -1.343
C -0.588 1.679 -1.156
H 2.082 -1.869 -0.184
F -3.389 1.252 -2.628
F 1.333 -2.524 2.180
F -3.116 2.805 -1.166
H -2.529 -1.003 -0.431
H 3.733 -1.160 1.700
H -0.309 -1.976 0.054
H -0.669 2.703 -1.491
C -1.734 0.908 -0.994

COC(=O)c1ccccc1N(CB(O)OC(F)(F)F)c1nnsn1, C11H10BF3N4O4S:

Rotational constants (GHz): 0.317, 0.158, 0.131

34
COC(=O)c1ccccc1N(CB(O)OC(F)(F)F)c1nnsn1 C11H10BF3N4O4S
C -2.523 0.304 -0.165
H -3.398 3.566 -0.441
F -0.824 -3.987 -2.523
H -2.953 -0.687 -0.188
H -1.190 -1.572 -1.410
O 1.223 -3.270 -2.042
H 2.949 2.526 1.797
C 0.386 -0.905 1.401
H -0.825 -2.736 -0.151
C -2.778 2.694 -0.291
C -0.457 -1.837 -0.648
F 0.243 -4.895 -0.892
N 1.265 -0.317 3.330
C -1.162 0.443 0.104
C -3.323 1.418 -0.376
S 1.879 -1.808 2.977
B 0.942 -2.081 -1.365
C -1.428 2.843 -0.010
C -0.606 1.729 0.164
N -0.396 -0.728 0.307
H 3.040 3.383 0.246
F 0.891 -5.225 -2.914
O 1.724 1.199 -0.066
C 0.853 1.939 0.346
O 1.907 -1.169 -1.462
N 0.463 0.055 2.389
C 2.520 3.323 1.197
H -4.375 1.288 -0.583
N 1.104 -2.005 1.568
O 1.122 3.071 0.986
H -0.988 3.826 0.058
H 1.752 -0.338 -0.981
C 0.402 -4.317 -2.087
H 2.562 4.268 1.724

CC[C@H]1CN[C@H](CN(C)C)[C@H](O)[C@H]1Cl, C10H21ClN2O:

Rotational constants (GHz): 1.164, 0.322, 0.313

35
CC[C@H]1CN[C@H](CN(C)C)[C@H](O)[C@H]1Cl C10H21ClN2O
H -0.114 2.002 -0.804
H 4.221 1.318 2.051
C 0.512 0.294 -1.369
N -0.370 0.561 0.828
H 3.547 -1.095 1.898
H -3.775 0.251 -2.957
H 2.909 0.314 0.031
H 0.876 -1.056 0.240
C -3.659 -0.795 -2.670
C 3.235 1.500 2.505
O 0.335 1.678 -1.597
C -1.946 -0.120 -0.905
H -4.617 -1.291 -2.819
H -3.039 -1.967 -0.975
N 2.228 0.568 2.028
H -0.144 0.601 1.815
H 2.739 -0.856 3.462
C -1.559 -0.243 0.565
C 2.047 0.715 0.590
H -3.999 -0.561 -0.560
Cl -0.416 -2.211 -1.856
H -2.158 0.937 -1.096
H -1.401 -1.304 0.809
C 2.607 -0.789 2.383
C -3.206 -0.918 -1.222
H 2.931 2.519 2.272
H -2.380 0.123 1.182
H 1.976 1.779 0.366
C -0.759 -0.441 -1.812
H -0.977 -0.169 -2.840
C 0.781 0.030 0.109
H 1.829 -1.492 2.095
H -2.943 -1.255 -3.350
H 3.335 1.407 3.585
H 1.350 -0.037 -1.981